# Bond lengths and angles of C/C=C/c1ccc(/C=C\[C@H]2C[C@H](SC)N2)cc1NCc1nnno1 (computed, gas phase, atoms numbered as in the SMILES, hydrogens last)

| bond | length (Å) |
| --- | --- |
| C1-C2 | 1.494 |
| C2=C3 | 1.338 |
| C3-C4 | 1.469 |
| C4:C5 | 1.394 |
| C5:C6 | 1.388 |
| C6:C7 | 1.396 |
| C7-C8 | 1.469 |
| C8=C9 | 1.343 |
| C9-C10 | 1.487 |
| C10-C11 | 1.550 |
| C11-C12 | 1.537 |
| C12-S13 | 1.814 |
| S13-C14 | 1.801 |
| C12-N15 | 1.470 |
| C7:C16 | 1.398 |
| C16:C17 | 1.394 |
| C17-N18 | 1.396 |
| N18-C19 | 1.441 |
| C19-C20 | 1.485 |
| C20:N21 | 1.296 |
| N21:N22 | 1.379 |
| N22:N23 | 1.244 |
| N23:O24 | 1.433 |
| C17:C4 | 1.410 |
| O24:C20 | 1.320 |
| N15-C10 | 1.486 |
| C1-H25 | 1.090 |
| C1-H26 | 1.091 |
| C1-H27 | 1.088 |
| C2-H28 | 1.085 |
| C3-H29 | 1.087 |
| C5-H30 | 1.082 |
| C6-H31 | 1.082 |
| C8-H32 | 1.084 |
| C9-H33 | 1.084 |
| C10-H34 | 1.092 |
| C11-H35 | 1.088 |
| C11-H36 | 1.087 |
| C12-H37 | 1.089 |
| C14-H38 | 1.088 |
| C14-H39 | 1.088 |
| C14-H40 | 1.087 |
| N15-H41 | 1.013 |
| C16-H42 | 1.079 |
| N18-H43 | 1.009 |
| C19-H44 | 1.100 |
| C19-H45 | 1.092 |

| angle | value (degrees) |
| --- | --- |
| C1-C2-C3 | 124.2 |
| C2-C3-C4 | 124.7 |
| C3-C4-C5 | 121.7 |
| C3-C4-C17 | 120.1 |
| C5-C4-C17 | 118.2 |
| C4-C5-C6 | 121.8 |
| C5-C6-C7 | 120.2 |
| C6-C7-C8 | 119.3 |
| C6-C7-C16 | 118.5 |
| C8-C7-C16 | 122.2 |
| C7-C8-C9 | 127.4 |
| C8-C9-C10 | 126.8 |
| C9-C10-C11 | 119.0 |
| C9-C10-N15 | 115.0 |